Computed bond dissociation enthalpies (gas phase, 298.15 K, from a machine-learned potential, ±2 kJ/mol):

O=CN(Cc1cccs1)CC1CO1:

bond,radicals formed,bond dissociation enthalpy (kJ/mol)
C-N,formyl radical ([CH]=O) + c1csc(C[N]CC2CO2)c1,404
C-N,O=C[N]CC1CO1 + [CH2]c1cccs1,337
C-C,[CH2]N(C=O)CC1CO1 + [c]1cccs1,427
C-N,O=C[N]Cc1cccs1 + [CH2]C1CO1,391
C-C,[CH2]N(C=O)Cc1cccs1 + [CH]1CO1,380
C-H,O=[C]N(Cc1cccs1)CC1CO1 + hydrogen atom ([H]),395
C-H,O=CN([CH]c1cccs1)CC1CO1 + hydrogen atom ([H]),356
C-H,O=CN(Cc1[c]ccs1)CC1CO1 + hydrogen atom ([H]),486
C-H,O=CN(Cc1c[c]cs1)CC1CO1 + hydrogen atom ([H]),483
C-H,O=CN(Cc1cc[c]s1)CC1CO1 + hydrogen atom ([H]),492
C-H,O=CN([CH]C1CO1)Cc1cccs1 + hydrogen atom ([H]),395
C-H,O=CN(C[C]1CO1)Cc1cccs1 + hydrogen atom ([H]),435
C-H,O=CN(Cc1cccs1)CC1[CH]O1 + hydrogen atom ([H]),436

O=CN(Cc1cccs1)C[N+](=O)[O-]:

bond,radicals formed,bond dissociation enthalpy (kJ/mol)
C-N,formyl radical ([CH]=O) + O=[N+]([O-])C[N]Cc1cccs1,409
C-N,O=C[N]C[N+](=O)[O-] + [CH2]c1cccs1,347
C-C,[CH2]N(C=O)C[N+](=O)[O-] + [c]1cccs1,434
C-N,O=C[N]Cc1cccs1 + [CH2][N+](=O)[O-],399
C-H,O=[C]N(Cc1cccs1)C[N+](=O)[O-] + hydrogen atom ([H]),397
C-H,O=CN([CH]c1cccs1)C[N+](=O)[O-] + hydrogen atom ([H]),358
C-H,O=CN(Cc1[c]ccs1)C[N+](=O)[O-] + hydrogen atom ([H]),485
C-H,O=CN(Cc1c[c]cs1)C[N+](=O)[O-] + hydrogen atom ([H]),485
C-H,O=CN(Cc1cc[c]s1)C[N+](=O)[O-] + hydrogen atom ([H]),493
C-H,O=CN([CH][N+](=O)[O-])Cc1cccs1 + hydrogen atom ([H]),392
C-N,[CH2]N(C=O)Cc1cccs1 + O=[N+][O-],231

O=CN(Cc1ccncc1)Cc1cccs1:

bond,radicals formed,bond dissociation enthalpy (kJ/mol)
C-N,formyl radical ([CH]=O) + c1csc(C[N]Cc2ccncc2)c1,402
C-N,O=C[N]Cc1cccs1 + [CH2]c1ccncc1,352
C-C,[CH2]N(C=O)Cc1cccs1 + [c]1ccncc1,406
C-N,O=C[N]Cc1ccncc1 + [CH2]c1cccs1,338
C-C,[CH2]N(C=O)Cc1ccncc1 + [c]1cccs1,428
C-H,O=[C]N(Cc1ccncc1)Cc1cccs1 + hydrogen atom ([H]),395
C-H,O=CN([CH]c1ccncc1)Cc1cccs1 + hydrogen atom ([H]),362
C-H,O=CN(Cc1[c]cncc1)Cc1cccs1 + hydrogen atom ([H]),474
C-H,O=CN(Cc1c[c]ncc1)Cc1cccs1 + hydrogen atom ([H]),450
C-H,O=CN([CH]c1cccs1)Cc1ccncc1 + hydrogen atom ([H]),354
C-H,O=CN(Cc1ccncc1)Cc1[c]ccs1 + hydrogen atom ([H]),484
C-H,O=CN(Cc1ccncc1)Cc1c[c]cs1 + hydrogen atom ([H]),484
C-H,O=CN(Cc1ccncc1)Cc1cc[c]s1 + hydrogen atom ([H]),493